Reaction energies, calculated (isolated molecules, 298.15 K, ±3 kJ/mol)

{"reaction": "CC(=O)NCC(=O)N(C)CCc1ccccc1 + ClCl → CC(=O)NCC(=O)N(C)CCc1cccc(Cl)c1 + Cl", "type": "chlorination of the aromatic ring", "delta_h_kj_per_mol": -123}
{"reaction": "CC(=O)NCC(=O)N(C)CCc1ccccc1 + O → CC(=O)NCC(=O)O + CNCCc1ccccc1", "type": "hydrolysis of the C(=O)-N bond", "delta_h_kj_per_mol": 38}
{"reaction": "CC(=O)NCC(=O)N(C)CCl + O → CC(=O)NCC(=O)N(C)CO + Cl", "type": "exchange of chlorine for hydroxyl", "delta_h_kj_per_mol": 4}
{"reaction": "CC(=O)NCC(=O)N(C)CCl + ClCl → CN(CCl)C(=O)CNC(=O)CCl + Cl", "type": "chlorination of a saturated carbon", "delta_h_kj_per_mol": -110}